## Calculated proton affinities (isolated molecules, 298.15 K, ±2 kJ/mol)

### CC(=O)Nc1cccc(OCBr)c1

ion formed: atom | proton affinity (kJ/mol)
CC(=[OH+])Nc1cccc(OCBr)c1: O | 882
CC(=O)Nc1cccc([OH+]CBr)c1: O | 773

### CCCSCCl

CCC[SH+]CCl: S | 815

### COc1ccccc1C(C)(C)C

C[OH+]c1ccccc1C(C)(C)C: O | 805

### CC1(C)OCCO1

CC1(C)OCC[OH+]1: O | 822

### CCc1cc2cccc(C#N)c2[nH]1

CCc1cc2cccc(C#[NH+])c2[nH]1: N | 833

### COC(=O)CC1(CO)CCCCS1

COC(=O)CC1(CO)CCCC[SH+]1: S | 877

### COC(O)(CCCO)CC(=O)O

COC(O)(CCC[OH2+])CC(=O)O: O | 896
C[OH+]C(O)(CCCO)CC(=O)O: O | 895
COC([OH2+])(CCCO)CC(=O)O: O | 889
COC(O)(CCCO)CC(O)=[OH+]: O | 887

### O=C(Cc1ccccc1)Cc1ccco1

[OH+]=C(Cc1ccccc1)Cc1ccco1: O | 863

### CC(=O)CC(=O)C(=O)Cc1ccc(C#N)cc1

CC(=[OH+])CC(=O)C(=O)Cc1ccc(C#N)cc1: O | 839
CC(=O)CC(=O)C(=O)Cc1ccc(C#[NH+])cc1: N | 835

### OCc1ccc2ccc(O)nc2c1

OCc1ccc2ccc(O)[nH+]c2c1: N | 949
Oc1ccc2ccc(C[OH2+])cc2n1: O | 802
OCc1ccc2ccc([OH2+])nc2c1: O | 757

### COCNC(=O)NCBr

COCNC(=[OH+])NCBr: O | 903